Distorted molecules: calculated positions (Å) and forces (eV/Å, ±0.009); atoms in the order of the SMILES, hydrogens last

C=CO[C@@H](C=C)/C=C\C#CC

Energy above the relaxed shape: 6.911 eV

23
positions, forces
C -1.213 -1.633 1.740 2.090 1.839 5.387
C -1.469 -2.277 0.704 -4.851 -3.797 -7.098
O -1.413 -1.867 -0.679 -1.061 -2.292 3.723
C -0.739 -0.704 -0.848 -0.460 0.891 -3.501
C -0.435 -0.845 -2.321 14.893 2.581 5.588
C 1.130 -0.698 -2.753 -9.978 -0.688 4.950
C -1.535 0.531 -0.614 6.994 -2.172 2.593
C -1.060 1.530 0.053 0.684 5.562 2.267
C 0.227 1.703 0.748 5.271 -0.536 1.204
C 1.447 1.778 1.203 -12.554 -1.130 -4.858
C 2.605 1.832 1.828 6.205 5.374 -10.733
H -1.331 -2.101 2.733 -0.237 0.334 -0.777
H -0.643 -0.745 1.720 0.414 0.948 0.094
H -2.232 -3.108 0.628 1.551 0.417 0.670
H 0.136 -0.699 -0.310 2.188 0.156 1.236
H -1.051 -0.904 -2.990 -6.910 -0.841 -7.003
H 1.257 -0.777 -3.716 1.314 -0.339 -4.848
H 1.797 -0.540 -1.994 1.683 0.285 1.396
H -2.373 0.469 -1.007 -7.892 0.204 -3.504
H -1.649 2.542 0.126 0.778 -2.153 -0.185
H 3.386 1.173 1.275 -0.769 1.638 0.661
H 2.875 2.962 1.972 0.376 -1.682 -0.986
H 2.677 1.598 2.662 0.271 -4.598 13.726

CC(=O)NC/N=C/N

Energy above the relaxed shape: 6.887 eV

17
positions, forces
C 0.544 0.891 2.610 13.807 -6.744 -1.957
C 0.888 0.451 1.098 -2.303 13.696 0.521
O 0.873 1.471 0.245 0.363 -3.600 2.601
N 1.015 -0.705 0.732 -0.501 -7.988 -1.938
C 0.814 -1.059 -0.710 3.166 0.631 0.806
N -0.543 -1.022 -1.113 1.015 -4.351 3.307
C -0.750 -0.090 -1.815 -8.738 3.029 -5.109
N -2.157 0.163 -2.583 6.619 -31.353 7.287
H 0.685 -0.087 3.136 -0.667 0.837 0.316
H 1.486 1.492 2.981 -2.264 -0.706 -0.833
H -0.271 1.260 2.713 -9.756 4.720 1.044
H 0.669 -1.388 1.413 0.511 0.009 -0.601
H 1.521 -0.382 -1.301 -1.179 -0.614 0.836
H 1.263 -2.031 -0.765 -0.289 -0.760 -0.330
H -0.238 0.683 -2.147 3.395 3.212 -1.033
H -2.317 0.895 -2.673 -6.165 26.909 -2.919
H -2.967 -0.527 -2.079 2.983 3.073 -1.999